Distorted molecules, calculated positions (pm) and forces (nN, ±0.014). Atoms in the order of the SMILES, hydrogens last

COc1ccc(C(=O)/C=C\[C@H](O)[SiH3])cc1

Energy above the relaxed shape: 69 zJ

atom x y z Fx Fy Fz
C1 282.2 -479.1 -20.2 1.963 -2.547 1.201
O2 319.7 -348.8 -52.3 -1.499 1.965 0.128
C3 222.7 -251.2 -32.3 2.936 -1.307 -0.458
C4 97.2 -278.4 16.7 -2.833 0.679 0.593
C5 7.2 -170.5 30.8 -0.200 -0.957 -0.049
C6 40.6 -39.6 -6.4 1.143 -2.246 0.349
C7 -55.4 65.8 16.1 -1.388 1.960 -0.222
O8 -155.4 44.5 83.4 -0.609 -0.289 0.570
C9 -35.3 195.9 -51.5 1.879 -0.651 -1.292
C10 -91.4 314.8 -27.8 -1.596 -1.103 1.949
C11 -191.5 352.9 77.4 -0.581 -4.415 -1.912
O12 -192.7 282.0 199.0 0.207 -0.690 0.147
Si13 -365.5 344.3 0.7 -1.516 0.154 1.243
C14 168.9 -16.9 -53.0 2.760 -3.006 -0.135
C15 264.5 -122.0 -63.0 -2.420 1.298 -0.053
H16 197.9 -516.8 -78.1 0.095 0.170 -0.254
H17 374.4 -540.9 -39.5 -1.772 0.848 0.038
H18 259.4 -492.4 87.8 0.022 0.448 -0.829
H19 62.2 -379.4 42.0 0.569 0.983 -0.219
H20 -93.9 -186.4 68.9 0.666 -0.130 -0.147
H21 35.5 193.1 -135.5 -0.605 -0.044 0.582
H22 -71.7 392.2 -97.2 0.489 1.207 -0.933
H23 -175.4 451.0 99.0 0.747 4.581 1.312
H24 -199.7 186.5 177.6 0.135 0.788 0.000
H25 -463.0 409.0 98.3 0.866 -0.514 -0.759
H26 -375.3 415.5 -125.9 0.149 0.410 -0.620
H27 -408.1 204.6 -22.2 0.291 0.054 0.111
H28 203.4 78.5 -78.7 0.376 2.072 -0.453
H29 365.6 -108.2 -99.3 -0.271 0.277 0.110

C=C(C)C=C=CC[SiH3]

Energy above the relaxed shape: 611 zJ

atom x y z Fx Fy Fz
C1 -229.3 222.7 -143.6 4.116 6.522 0.043
C2 -136.1 158.1 -71.6 -5.684 -4.287 -1.566
C3 -27.0 213.3 3.7 6.963 -1.092 -6.104
C4 -170.4 13.6 -62.1 5.407 -3.150 5.246
C5 -97.3 -69.0 22.6 -2.335 2.454 -2.729
C6 -21.4 -147.7 97.1 3.775 -0.005 -26.197
C7 96.6 -229.4 20.0 -0.466 4.747 13.730
Si8 249.1 -152.8 99.9 2.716 -0.897 -8.590
H9 -312.3 180.2 -192.8 -0.910 -0.777 -0.601
H10 -202.8 335.4 -160.7 -1.792 -3.170 0.339
H11 -26.8 186.7 106.3 -0.125 0.858 1.601
H12 75.8 146.7 -43.0 -4.148 3.047 2.340
H13 -10.6 316.7 -39.3 -0.011 -1.342 2.524
H14 -249.2 -34.4 -115.6 -1.002 0.390 -0.456
H15 -33.9 -148.1 183.3 -2.663 -1.283 22.298
H16 103.7 -323.5 62.9 -0.675 -3.513 1.166
H17 91.0 -238.4 -75.1 -0.935 0.102 -10.006
H18 262.9 -17.0 46.9 0.093 0.538 0.253
H19 378.2 -230.6 50.8 -1.822 1.041 0.732
H20 256.7 -154.9 232.4 -0.503 -0.182 5.980